Computed enthalpies of isomers (isolated molecules, 298.15 K)

C11H19BN4O4 (±0.3 kcal/mol):

isomer	enthalpy above the lowest of these (kcal/mol)
NCO[C@H](c1nccnn1)[C@H]1C[C@H](B(O)O)CC[C@@H]1O	0.0
NCO[C@H](c1nccnn1)[C@@H]1C[C@H](B(O)O)CC[C@H]1O	0.2
NCO[C@H](c1nccnn1)[C@H]1C[C@H](B(O)O)CC[C@H]1O	0.2
NCO[C@H](c1nccnn1)[C@@H]1C[C@H](B(O)O)CC[C@@H]1O	0.9

C7H11NO2 (±0.2 kcal/mol):

isomer	enthalpy above the lowest of these (kcal/mol)
C=CCC[C@H](N=O)[C@@H]1CO1	0.0
C=CCC[C@H](N=O)[C@H]1CO1	0.2

C6H8BNO6 (±0.6 kcal/mol):

isomer	enthalpy above the lowest of these (kcal/mol)
O=C(O)C[C@H]1C(=O)NC(=O)[C@H]1B(O)O	0.0
CC(=O)O[C@H]1C(=O)NC(=O)[C@H]1B(O)O	12.1
COC(=O)[C@H]1C(=O)NC(=O)[C@@H]1B(O)O	14.3

C14H11N9O (±1 kcal/mol):

isomer	enthalpy above the lowest of these (kcal/mol)
O=C(Nc1ncnc2ccnnc12)c1cc(/N=N/C2CC2)ncn1	0.0
C(=C\c1cc2nc[nH]c2nn1)/c1cc(CCc2ncno2)nnn1	25.1
C[C@H](c1cnc2nnccc2n1)N(c1ccon1)c1nccnn1	30.5

C11H10N2O (±0.2 kcal/mol):

isomer	enthalpy above the lowest of these (kcal/mol)
Cc1ccc([C@H]2NC(=O)[C@@H]2C#N)cc1	0.0
Cc1ccc([C@H]2NC(=O)[C@H]2C#N)cc1	0.4

C19H28 (±0.3 kcal/mol):

isomer	enthalpy above the lowest of these (kcal/mol)
C[C@H](C1CCCCCC1)[C@H]1CCCc2ccccc21	0.0
C[C@H](C1CCCCCC1)[C@@H]1CCCc2ccccc21	0.0

C6H13ClN2O (±0.2 kcal/mol):

isomer	enthalpy above the lowest of these (kcal/mol)
CO/C(CCCl)=N/CCN	0.0
CO/C(CCCl)=N\CCN	5.0

C10H17NO (±0.2 kcal/mol):

isomer	enthalpy above the lowest of these (kcal/mol)
C=C[C@@H]1CC[C@@H](NC(C)=O)CC1	0.0
C=C[C@@H]1CC[C@H](NC(C)=O)CC1	0.9